One bond to hydrogen stretched or pressed, computed positions (Å) and forces (eV/Å, ±0.009). Atoms in the order of the SMILES, hydrogens last

molecule          bond    relaxed length (Å)  length (Å)  force on H, away from its neighbour (eV/Å)  energy above the relaxed shape (eV)
FC(F)(F)Oc1cnco1  C7–H11  1.073               1.395       -5.112                                      1.104

# FC(F)(F)Oc1cnco1

12
positions, forces
F -0.109 0.378 3.215 -0.005 0.007 -0.008
C 0.055 -0.192 2.042 0.035 -0.063 -0.024
F -0.750 -1.244 1.954 -0.010 0.019 0.027
F 1.304 -0.632 1.944 -0.014 0.025 0.033
O -0.228 0.745 1.100 0.000 0.005 -0.005
C -0.110 0.361 -0.195 0.041 -0.139 0.220
C 0.225 -0.756 -0.871 1.243 -4.235 1.346
N 0.140 -0.457 -2.232 0.065 -0.222 0.128
C -0.225 0.773 -2.273 0.006 -0.014 0.049
O -0.402 1.355 -1.053 -0.003 0.004 -0.026
H 0.595 -2.013 -0.393 -1.359 4.615 -1.730
H -0.407 1.395 -3.129 0.000 -0.002 -0.012